Calculated isomers (isolated molecules, 298.15 K, ±0.013 eV)

C14H18O

isomer,relative enthalpy (eV)
Cc1ccc(/C=C(\CCO)C2CC2)cc1,0.052
Cc1ccc(/C=C(/CCO)C2CC2)cc1,0.000

C4H6F2O

isomer,relative enthalpy (eV)
CO/C=C/C(F)F,0.741
F[C@H]1CO[C@H](F)C1,0.000